**Isomers (calculated, isolated molecules, 298.15 K)**

C6H8F3NO2 (±0.9 kJ/mol):

| isomer | ΔH relative to the lowest isomer listed (kJ/mol) |
| --- | --- |
| CC(=O)OC/N=C/CC(F)(F)F | 0.0 |
| CC(=O)OC/N=C\CC(F)(F)F | 13.0 |

C3H4FN3S (±1.5 kJ/mol):

| isomer | ΔH relative to the lowest isomer listed (kJ/mol) |
| --- | --- |
| NCc1nsnc1F | 43.7 |
| NCc1nsc(F)n1 | 35.0 |
| N[C@H](F)c1ncsn1 | 0.0 |
| CSc1nnc(F)[nH]1 | 85.8 |
| N#CCNC(=S)NF | 233.1 |
| N#CNC(=S)NCF | 52.4 |
| CNc1nnc(F)s1 | 115.5 |

C4H9NOS (±0.7 kJ/mol):

| isomer | ΔH relative to the lowest isomer listed (kJ/mol) |
| --- | --- |
| OCC[N@]1C[C@@H]1S | 0.0 |
| OCC[N@]1C[C@H]1S | 0.0 |